Proton affinities (computed, gas phase, 298.15 K, machine-learned potential, ±0.02 eV)

CCN1CC(S)CC1=O:

ion formed	atom	proton affinity (eV)
CCN1CC(S)CC1=[OH+]	O	9.400
CCN1CC([SH2+])CC1=O	S	8.140

CP(C)(=O)C[SiH3]:

ion formed	atom	proton affinity (eV)
CP(C)(=[OH+])C[SiH3]	O	9.585